Effects of one substituent, calculated (isolated molecules, 298.15 K, ±2 kJ/mol):

Bond dissociation enthalpy:

| substituent | molecule | product | bond dissociation enthalpy (kJ/mol) |
| --- | --- | --- | --- |
| vinyl | C=CCC(C(=O)O)C(=O)O | C=C[CH]C(C(=O)O)C(=O)O + [H] | 369 |
| phenyl | O=C(O)C(Cc1ccccc1)C(=O)O | O=C(O)C([CH]c1ccccc1)C(=O)O + [H] | 384 |
| cyano | N#CCC(C(=O)O)C(=O)O | N#C[CH]C(C(=O)O)C(=O)O + [H] | 396 |
| hydroxy | O=C(O)C(CO)C(=O)O | O=C(O)C([CH]O)C(=O)O + [H] | 407 |
| trimethylsilyl | C[Si](C)(C)CC(C(=O)O)C(=O)O | C[Si](C)(C)[CH]C(C(=O)O)C(=O)O + [H] | 410 |
| cyanomethyl | N#CCCC(C(=O)O)C(=O)O | N#CC[CH]C(C(=O)O)C(=O)O + [H] | 425 |
| fluoro | O=C(O)C(CF)C(=O)O | O=C(O)C([CH]F)C(=O)O + [H] | 426 |
| H | CC(C(=O)O)C(=O)O | [CH2]C(C(=O)O)C(=O)O + [H] | 428 |

| substituent | molecule | product | bond dissociation enthalpy (kJ/mol) |
| --- | --- | --- | --- |
| aminomethyl | NCc1cnccc1N | NCc1cn[c]cc1N + [H] | 449 |
| cyclopropyl | Nc1ccncc1C1CC1 | Nc1c[c]ncc1C1CC1 + [H] | 449 |
| hydroxymethyl | Nc1ccncc1CO | Nc1c[c]ncc1CO + [H] | 449 |
| benzyl | Nc1ccncc1Cc1ccccc1 | Nc1c[c]ncc1Cc1ccccc1 + [H] | 449 |
| dimethylamino | CN(C)c1cnccc1N | CN(C)c1cn[c]cc1N + [H] | 449 |
| methoxy | COc1cnccc1N | COc1cn[c]cc1N + [H] | 450 |
| hydroxy | Nc1ccncc1O | Nc1c[c]ncc1O + [H] | 452 |
| acetoxy | CC(=O)Oc1cnccc1N | CC(=O)Oc1cn[c]cc1N + [H] | 452 |

Deprotonation enthalpy:

| substituent | molecule | product | deprotonation enthalpy (kJ/mol) |
| --- | --- | --- | --- |
| carboxy | NC(=O)N1CC(C(=O)O)CC1=O | NC(=O)N1CC(C(=O)O)[CH-]C1=O | 1442 |
| acetoxy | CC(=O)OC1CC(=O)N(C(N)=O)C1 | CC(=O)OC1[CH-]C(=O)N(C(N)=O)C1 | 1455 |
| hydroxy | NC(=O)N1CC(O)CC1=O | NC(=O)N1CC(O)[CH-]C1=O | 1462 |
| acetyl | CC(=O)C1CC(=O)N(C(N)=O)C1 | CC(=O)C1[CH-]C(=O)N(C(N)=O)C1 | 1462 |
| methoxycarbonyl | COC(=O)C1CC(=O)N(C(N)=O)C1 | COC(=O)C1[CH-]C(=O)N(C(N)=O)C1 | 1478 |
| vinyl | C=CC1CC(=O)N(C(N)=O)C1 | C=CC1[CH-]C(=O)N(C(N)=O)C1 | 1487 |
| benzyl | NC(=O)N1CC(Cc2ccccc2)CC1=O | NC(=O)N1CC(Cc2ccccc2)[CH-]C1=O | 1490 |
| methyl | CC1CC(=O)N(C(N)=O)C1 | CC1[CH-]C(=O)N(C(N)=O)C1 | 1501 |